Isomers (calculated, isolated molecules, 298.15 K)

C8H9ClOS2 (±0.5 kcal/mol)

| isomer | ΔH relative to the lowest isomer listed (kcal/mol) |
| --- | --- |
| O=C(CCCl)SCc1cccs1 | 0.0 |
| S=C(CCCl)OCc1cccs1 | 14.2 |

C10H16N2O3 (±0.2 kcal/mol)

| isomer | ΔH relative to the lowest isomer listed (kcal/mol) |
| --- | --- |
| C[C@@H]1CC[C@@H]1C(=O)N[C@@H]1CCON1C=O | 1.2 |
| C[C@@H]1CC[C@H]1C(=O)N[C@H]1CCON1C=O | 0.0 |
| C[C@@H]1CC[C@@H]1C(=O)N[C@H]1CCON1C=O | 1.8 |
| C[C@@H]1CC[C@H]1C(=O)N[C@@H]1CCON1C=O | 0.5 |

C10H15NO2 (±0.2 kcal/mol)

| isomer | ΔH relative to the lowest isomer listed (kcal/mol) |
| --- | --- |
| CC(=O)N[C@@H]1C=CCC[C@H]1[C@@H]1CO1 | 0.2 |
| CC(=O)N[C@@H]1C=CCC[C@@H]1[C@H]1CO1 | 0.6 |
| CC(=O)N[C@@H]1C=CCC[C@@H]1[C@@H]1CO1 | 0.6 |
| CC(=O)N[C@@H]1C=CCC[C@H]1[C@H]1CO1 | 0.0 |

C12H16N2O (±0.7 kcal/mol)

| isomer | ΔH relative to the lowest isomer listed (kcal/mol) |
| --- | --- |
| NC(=O)[C@@H]1CC[C@H](Nc2ccccc2)C1 | 3.3 |
| O=C(NC1CCCCC1)c1cccnc1 | 5.8 |
| CC(=O)NC/C=N/CCc1ccccc1 | 18.5 |
| O=C(Nc1ccccn1)C1CCCCC1 | 0.0 |
| CC(=O)NC/N=C/CCc1ccccc1 | 19.9 |
| C=Cc1cccc(C(=O)NCN(C)C)c1 | 31.2 |